# Enthalpies of homolysis of NCC=CC(N)C=O (computed, isolated molecules, 298.15 K, from a machine-learned potential, ±1.9 kJ/mol)

| bond | radicals formed | enthalpy of homolysis (kJ/mol) |
| --- | --- | --- |
| C-N | [NH2] + [CH2]C=CC(N)C=O | 297.7 |
| C-C | [CH2]N + [CH]=CC(N)C=O | 394.3 |
| C-C | [CH]=CCN + N[CH]C=O | 318.5 |
| C-N | NCC=C[CH]C=O + [NH2] | 276.8 |
| C-C | N[CH]C=CCN + [CH]=O | 259.7 |
| N-H | [NH]CC=CC(N)C=O + [H] | 419.2 |
| C-H | N[CH]C=CC(N)C=O + [H] | 321.1 |
| C-H | NC[C]=CC(N)C=O + [H] | 452.9 |
| C-H | NCC=[C]C(N)C=O + [H] | 460.0 |
| C-H | NCC=C[C](N)C=O + [H] | 273.1 |
| N-H | [NH]C(C=O)C=CCN + [H] | 425.3 |
| C-H | NCC=CC(N)[C]=O + [H] | 373.7 |